Computed enthalpies of homolysis (isolated molecules, 298.15 K, some bonds left out, ±0.02 eV)

**O=CC1=CC(S)C1**

bond: radicals formed | enthalpy of homolysis (eV)
C-S: O=CC1=C[CH]C1 + sulfanyl radical ([SH]) | 2.669
C-H: O=CC1=C[C](S)C1 + hydrogen atom ([H]) | 3.508
S-H: O=CC1=CC([S])C1 + hydrogen atom ([H]) | 3.796
C-H: O=[C]C1=CC(S)C1 + hydrogen atom ([H]) | 3.916
C-H: O=CC1=CC(S)[CH]1 + hydrogen atom ([H]) | 4.048
C-C: formyl radical ([CH]=O) + SC1C=[C]C1 | 4.263
C-H: O=CC1=[C]C(S)C1 + hydrogen atom ([H]) | 4.892

**O=CC1C=C(CCl)C1**

C-Cl: [CH2]C1=CC(C=O)C1 + chlorine atom ([Cl]) | 2.986
C-C: formyl radical ([CH]=O) + ClCC1=C[CH]C1 | 3.216
C-H: O=C[C]1C=C(CCl)C1 + hydrogen atom ([H]) | 3.622
C-H: O=CC1C=C([CH]Cl)C1 + hydrogen atom ([H]) | 3.643
C-H: O=[C]C1C=C(CCl)C1 + hydrogen atom ([H]) | 3.893
C-H: O=CC1[CH]C(CCl)=C1 + hydrogen atom ([H]) | 4.008
C-C: O=CC1C=[C]C1 + [CH2]Cl | 4.420
C-H: O=CC1[C]=C(CCl)C1 + hydrogen atom ([H]) | 4.887

**O=CC1C=CC1**

C-C: formyl radical ([CH]=O) + [CH]1C=CC1 | 3.239
C-H: O=C[C]1C=CC1 + hydrogen atom ([H]) | 3.618
C-H: O=[C]C1C=CC1 + hydrogen atom ([H]) | 3.882
C-H: O=CC1[CH]C=C1 + hydrogen atom ([H]) | 3.930
C-H: O=CC1C=[C]C1 + hydrogen atom ([H]) | 4.852
C-H: O=CC1[C]=CC1 + hydrogen atom ([H]) | 4.874

**O=[N+]([O-])C1=CCC1**

C-N: O=[N+][O-] + [C]1=CCC1 | 3.178
C-H: O=[N+]([O-])C1=C[CH]C1 + hydrogen atom ([H]) | 3.876
C-H: O=[N+]([O-])C1=CC[CH]1 + hydrogen atom ([H]) | 4.046
C-H: O=[N+]([O-])C1=[C]CC1 + hydrogen atom ([H]) | 5.005

**O=[N+]([O-])C1C=CC1**

C-N: O=[N+][O-] + [CH]1C=CC1 | 2.287
C-H: O=[N+]([O-])[C]1C=CC1 + hydrogen atom ([H]) | 3.883
C-H: O=[N+]([O-])C1[CH]C=C1 + hydrogen atom ([H]) | 3.988
C-H: O=[N+]([O-])C1C=[C]C1 + hydrogen atom ([H]) | 4.913
C-H: O=[N+]([O-])C1[C]=CC1 + hydrogen atom ([H]) | 4.948

**O=[N+]([O-])c1ccc(C2=CC(OC(F)(F)F)C2)cc1**

C-O: O=[N+]([O-])c1ccc(C2=C[CH]C2)cc1 + [O]C(F)(F)F | 3.681
C-H: O=[N+]([O-])c1ccc(C2=C[C](OC(F)(F)F)C2)cc1 + hydrogen atom ([H]) | 3.713
C-H: O=[N+]([O-])c1ccc(C2=CC(OC(F)(F)F)[CH]2)cc1 + hydrogen atom ([H]) | 4.043
C-O: [O]C1C=C(c2ccc([N+](=O)[O-])cc2)C1 + F[C](F)F | 4.513
C-H: O=[N+]([O-])c1ccc(C2=[C]C(OC(F)(F)F)C2)cc1 + hydrogen atom ([H]) | 4.934
C-H: O=[N+]([O-])c1c[c]c(C2=CC(OC(F)(F)F)C2)cc1 + hydrogen atom ([H]) | 4.936
C-H: O=[N+]([O-])c1[c]cc(C2=CC(OC(F)(F)F)C2)cc1 + hydrogen atom ([H]) | 5.016
C-C: O=[N+]([O-])c1cc[c]cc1 + FC(F)(F)OC1C=[C]C1 | 5.284
C-F: O=[N+]([O-])c1ccc(C2=CC(O[C](F)F)C2)cc1 + fluorine atom ([F]) | 5.554

**O=[N+]([O-])c1ccc(C2C=CC2)cc1**

C-N: O=[N+][O-] + [c]1ccc(C2C=CC2)cc1 | 3.229
C-H: O=[N+]([O-])c1ccc([C]2C=CC2)cc1 + hydrogen atom ([H]) | 3.479
C-H: O=[N+]([O-])c1ccc(C2[CH]C=C2)cc1 + hydrogen atom ([H]) | 3.941
C-C: O=[N+]([O-])c1cc[c]cc1 + [CH]1C=CC1 | 4.148
C-H: O=[N+]([O-])c1ccc(C2[C]=CC2)cc1 + hydrogen atom ([H]) | 4.856
C-H: O=[N+]([O-])c1ccc(C2C=[C]C2)cc1 + hydrogen atom ([H]) | 4.862
C-H: O=[N+]([O-])c1c[c]c(C2C=CC2)cc1 + hydrogen atom ([H]) | 4.917
C-H: O=[N+]([O-])c1[c]cc(C2C=CC2)cc1 + hydrogen atom ([H]) | 4.998

**OB(O)C1=CC(c2ccccc2)C1**

C-H: OB(O)C1=C[C](c2ccccc2)C1 + hydrogen atom ([H]) | 3.400
C-C: OB(O)C1=C[CH]C1 + phenyl radical ([c]1ccccc1) | 3.966
C-H: OB(O)C1=CC(c2ccccc2)[CH]1 + hydrogen atom ([H]) | 3.976
C-H: OB(O)C1=[C]C(c2ccccc2)C1 + hydrogen atom ([H]) | 4.732
C-H: OB(O)C1=CC(c2c[c]ccc2)C1 + hydrogen atom ([H]) | 4.875
C-H: OB(O)C1=CC(c2[c]cccc2)C1 + hydrogen atom ([H]) | 4.884
C-H: OB(O)C1=CC(c2cc[c]cc2)C1 + hydrogen atom ([H]) | 4.895
O-H: [O]B(O)C1=CC(c2ccccc2)C1 + hydrogen atom ([H]) | 5.007
C-B: O[B]O + [C]1=CC(c2ccccc2)C1 | 5.096
B-O: hydroxyl radical ([OH]) + O[B]C1=CC(c2ccccc2)C1 | 6.504